# Computed electron affinities of radicals (gas phase, 298.15 K, machine-learned potential, ±0.5 kcal/mol)

radical: anion, electron affinity (kcal/mol)
CC(O[O])C1CC1: CC(O[O-])C1CC1, 29.7
[CH2]S(=O)(=O)C(=C)C=Cc1cccs1: C=C(C=Cc1cccs1)S([CH2-])(=O)=O, 57.1
[C]#CC(C)(OC)OC: [C-]#CC(C)(OC)OC, 77.7